Conformers, computed (gas phase, atoms numbered as in the SMILES, hydrogens last, ±0.1 kcal/mol)

NC[C@]1([C@H](N)Nc2nnco2)[C@H](Cl)N[C@@H]2C[C@H](NN)CC[C@H]21:

conformer: shape | relative energy (kcal/mol)
1: H23-N1-C2-C3 81°; N1-C2-C3-C4 48°; C2-C3-C4-N5 47°; C3-C4-N5-H28 -77°; C3-C4-N6-C7 -166°; N14 on C15 equatorial; N18 on C17 equatorial; C3 on C22 equatorial; hydrogen bond N6-H···N1 2.17 Å | 0.00
2: H23-N1-C2-C3 75°; N1-C2-C3-C4 58°; C2-C3-C4-N5 45°; C3-C4-N5-H28 61°; C3-C4-N6-C7 -153°; N14 on C15 equatorial; N18 on C17 equatorial; C3 on C22 equatorial; hydrogen bond N6-H···N1 2.24 Å | 0.29
3: H23-N1-C2-C3 77°; N1-C2-C3-C4 64°; C2-C3-C4-N5 50°; C3-C4-N5-H28 -66°; C3-C4-N6-C7 -173°; N14 on C15 equatorial; N18 on C17 equatorial; C3 on C22 equatorial; hydrogen bond N6-H···N1 2.11 Å | 0.42
4: H23-N1-C2-C3 -168°; N1-C2-C3-C4 47°; C2-C3-C4-N5 45°; C3-C4-N5-H28 65°; C3-C4-N6-C7 -147°; N14 on C15 equatorial; N18 on C17 equatorial; C3 on C22 equatorial; hydrogen bond N6-H···N1 2.26 Å | 1.18
5: H23-N1-C2-C3 -174°; N1-C2-C3-C4 -65°; C2-C3-C4-N5 61°; C3-C4-N5-H28 -56°; C3-C4-N6-C7 -171°; N14 on C15 equatorial; N18 on C17 equatorial; C3 on C22 equatorial; hydrogen bond N5-H···N1 2.18 Å | 3.48

NC[C@]1([C@H](N)Nc2nnco2)[C@@H](Cl)N[C@H]2C[C@@H](NN)CC[C@H]21:

1: H23-N1-C2-C3 -155°; N1-C2-C3-C4 69°; C2-C3-C4-N5 52°; C3-C4-N5-H28 65°; C3-C4-N6-C7 -167°; hydrogen bond N6-H···N1 2.05 Å | 0.00
2: H23-N1-C2-C3 -66°; N1-C2-C3-C4 -46°; C2-C3-C4-N5 74°; C3-C4-N5-H28 -75°; C3-C4-N6-C7 -161°; hydrogen bond N5-H···N1 2.20 Å | 0.08
3: H23-N1-C2-C3 81°; N1-C2-C3-C4 -54°; C2-C3-C4-N5 -39°; C3-C4-N5-H28 -71°; C3-C4-N6-C7 -135°; hydrogen bond N6-H···N14 2.02 Å | 0.08
4: H23-N1-C2-C3 -148°; N1-C2-C3-C4 -175°; C2-C3-C4-N5 -44°; C3-C4-N5-H28 169°; C3-C4-N6-C7 -168°; hydrogen bond N6-H···N14 2.03 Å | 0.19
5: H23-N1-C2-C3 -143°; N1-C2-C3-C4 177°; C2-C3-C4-N5 178°; C3-C4-N5-H28 40°; C3-C4-N6-C7 -128°; hydrogen bond N5-H···N14 2.12 Å | 4.80